Electron affinities of radicals (computed, isolated molecules, 298.15 K, from a machine-learned potential, ±0.5 kcal/mol):

{"radical": "FC(F)(F)c1ccccc1[S]", "anion": "FC(F)(F)c1ccccc1[S-]", "electron_affinity_kcal_per_mol": 63.7}
{"radical": "C1N=N[N]C1C1CO1", "anion": "C1N=N[N-]C1C1CO1", "electron_affinity_kcal_per_mol": 53.7}